Electron affinities of radicals, computed (gas phase, 298.15 K, ±0.02 eV):

radical: anion, electron affinity (eV)
C#Cc1cocc1C([NH])=O: C#Cc1cocc1C([NH-])=O, 3.072
[C]#Cc1cocc1C1CC1: [C-]#Cc1cocc1C1CC1, 3.109
[C]#Cc1cocc1C(C)C: [C-]#Cc1cocc1C(C)C, 3.110
[C]#Cc1cocc1C(N)=O: [C-]#Cc1cocc1C(N)=O, 3.681